Geometry and vibrations of C=CCCCCN, C6H13N (computed, isolated molecules, Å, at the energy minimum)

Frequencies (harmonic, cm-1): 61, 72, 113, 134, 157, 267, 286, 328, 445, 467, 654, 740, 780, 862, 893, 934, 945, 1012, 1025, 1032, 1064, 1077, 1098, 1122, 1210, 1252, 1276, 1317, 1327, 1334, 1338, 1391, 1396, 1410, 1460, 1488, 1489, 1502, 1515, 1665, 1694, 3009, 3016, 3024, 3037, 3042, 3057, 3076, 3087, 3137, 3145, 3234, 3496, 3580
Zero-point energy: 4.995 eV
Entropy at 298.15 K (vibrations below 60 cm^-1 counted as 60): 390.3 J/(mol K)
Rotational constants (GHz): 12.142, 0.786, 0.778

20
C=CCCCCN
H 1.6276 -0.8920 -0.3048
H -0.8728 0.8624 -0.3942
C -0.6800 -0.5664 1.1982
H -2.6454 -1.4838 0.8057
H -3.9221 -0.2312 2.4426
H -0.2844 0.1511 1.9205
H 3.2636 1.3904 -1.5575
H 0.9287 1.5028 -2.0572
H -2.3968 0.6733 2.9623
C -0.3685 -0.0915 -0.2196
C 1.1237 0.0648 -0.4731
H -0.7887 -0.7997 -0.9396
C -2.1459 -0.7503 1.4310
C 1.4323 0.5499 -1.8839
H -0.1604 -1.5134 1.3721
N 2.8462 0.7279 -2.1986
H 1.5457 0.7711 0.2486
H 3.3426 -0.1443 -2.0688
H 1.0155 -0.1534 -2.6075
C -2.8609 -0.0677 2.3240